**Conformers (calculated, isolated molecules, atoms numbered as in the SMILES, hydrogens last, from a machine-learned potential, ±0.4 kJ/mol)**

CSC(=O)CC(=O)CCl

| conformer | shape | energy above the lowest (kJ/mol) |
| --- | --- | --- |
| 1 | C1-S2-C3-O4 -1°; S2-C3-C5-C6 159°; C3-C5-C6-O7 130°; C5-C6-C8-Cl9 -35° | 0.0 |
| 2 | C1-S2-C3-O4 -2°; S2-C3-C5-C6 139°; C3-C5-C6-O7 -105°; C5-C6-C8-Cl9 57° | 1.8 |

CSC(=O)CC(=O)CO

| conformer | shape | energy above the lowest (kJ/mol) |
| --- | --- | --- |
| 1 | C1-S2-C3-O4 -1°; S2-C3-C5-C6 123°; C3-C5-C6-O7 -108°; C5-C6-C8-O9 10°; C6-C8-O9-H17 -68°; hydrogen bond O9-H···O4 1.96 Å | 0.0 |
| 2 | C1-S2-C3-O4 0°; S2-C3-C5-C6 111°; C3-C5-C6-O7 -101°; C5-C6-C8-O9 -176°; C6-C8-O9-H17 -4°; hydrogen bond O9-H···O7 2.06 Å | 2.1 |
| 3 | C1-S2-C3-O4 -1°; S2-C3-C5-C6 -101°; C3-C5-C6-O7 138°; C5-C6-C8-O9 -175°; C6-C8-O9-H17 -3°; hydrogen bond O9-H···O7 2.03 Å | 3.7 |
| 4 | C1-S2-C3-O4 1°; S2-C3-C5-C6 113°; C3-C5-C6-O7 -42°; C5-C6-C8-O9 175°; C6-C8-O9-H17 5°; hydrogen bond O9-H···O7 2.05 Å | 7.1 |

CSC(=O)CC(=O)Oc1ccccc1

| conformer | shape | energy above the lowest (kJ/mol) |
| --- | --- | --- |
| 1 | C1-S2-C3-O4 -1°; S2-C3-C5-C6 167°; C3-C5-C6-O7 104°; C5-C6-O8-C9 170°; C6-O8-C9-C10 113° | 0.0 |
| 2 | C1-S2-C3-O4 -2°; S2-C3-C5-C6 159°; C3-C5-C6-O7 110°; C5-C6-O8-C9 172°; C6-O8-C9-C10 119° | 0.1 |
| 3 | C1-S2-C3-O4 -2°; S2-C3-C5-C6 151°; C3-C5-C6-O7 112°; C5-C6-O8-C9 171°; C6-O8-C9-C10 122° | 0.3 |
| 4 | C1-S2-C3-O4 2°; S2-C3-C5-C6 55°; C3-C5-C6-O7 -117°; C5-C6-O8-C9 -175°; C6-O8-C9-C10 64° | 2.1 |
| 5 | C1-S2-C3-O4 -4°; S2-C3-C5-C6 -93°; C3-C5-C6-O7 3°; C5-C6-O8-C9 -179°; C6-O8-C9-C10 67° | 3.6 |